Computed conformers (gas phase, atoms numbered as in the SMILES, hydrogens last, machine-learned potential, ±0.4 kJ/mol)

CC(=O)C[C@H]1[C@@H]2[C@@H](c3ccc(C)cc3)[C@H]12

| conformer | shape | relative energy (kJ/mol) |
| --- | --- | --- |
| 1 | C1-C2-C4-C5 54°; C2-C4-C5-C6 76°; C6-C7-C8-C9 125° | 0.0 |
| 2 | C1-C2-C4-C5 177°; C2-C4-C5-C6 -158°; C6-C7-C8-C9 125° | 0.3 |
| 3 | C1-C2-C4-C5 170°; C2-C4-C5-C6 -160°; C6-C7-C8-C9 126° | 0.3 |
| 4 | C1-C2-C4-C5 67°; C2-C4-C5-C6 -159°; C6-C7-C8-C9 126° | 0.6 |
| 5 | C1-C2-C4-C5 100°; C2-C4-C5-C6 -30°; C6-C7-C8-C9 123° | 3.7 |

CC(=O)C[C@H]1[C@@H]2[C@@H](c3ccccc3)[C@H]12

| conformer | shape | relative energy (kJ/mol) |
| --- | --- | --- |
| 1 | C1-C2-C4-C5 53°; C2-C4-C5-C6 74°; C6-C7-C8-C9 129° | 0.0 |
| 2 | C1-C2-C4-C5 176°; C2-C4-C5-C6 -159°; C6-C7-C8-C9 125° | 0.2 |
| 3 | C1-C2-C4-C5 67°; C2-C4-C5-C6 -159°; C6-C7-C8-C9 127° | 0.6 |
| 4 | C1-C2-C4-C5 101°; C2-C4-C5-C6 -30°; C6-C7-C8-C9 123° | 3.7 |

CC(=O)N[C@@H]1[C@@H]2[C@H](OC(C)=O)[C@H]12

| conformer | shape | relative energy (kJ/mol) |
| --- | --- | --- |
| 1 | C1-C2-N4-C5 180°; C2-N4-C5-C6 -135°; C6-C7-O8-C9 96°; C7-O8-C9-C10 -177° | 0.0 |
| 2 | C1-C2-N4-C5 -179°; C2-N4-C5-C6 -134°; C6-C7-O8-C9 99°; C7-O8-C9-C10 -177° | 0.0 |
| 3 | C1-C2-N4-C5 178°; C2-N4-C5-C6 -128°; C6-C7-O8-C9 93°; C7-O8-C9-C10 -178° | 0.2 |
| 4 | C1-C2-N4-C5 18°; C2-N4-C5-C6 127°; C6-C7-O8-C9 -146°; C7-O8-C9-C10 176° | 5.2 |

CC(=O)O[C@@H]1[C@H]2[C@H](CO)[C@@H]12

| conformer | shape | relative energy (kJ/mol) |
| --- | --- | --- |
| 1 | C1-C2-O4-C5 179°; C2-O4-C5-C6 166°; C6-C7-C8-O9 -156°; C7-C8-O9-H19 54° | 0.0 |
| 2 | C1-C2-O4-C5 -178°; C2-O4-C5-C6 -98°; C6-C7-C8-O9 -148°; C7-C8-O9-H19 -64° | 2.5 |
| 3 | C1-C2-O4-C5 -179°; C2-O4-C5-C6 -97°; C6-C7-C8-O9 -152°; C7-C8-O9-H19 -170° | 2.7 |
| 4 | C1-C2-O4-C5 179°; C2-O4-C5-C6 167°; C6-C7-C8-O9 -146°; C7-C8-O9-H19 -62° | 3.0 |
| 5 | C1-C2-O4-C5 180°; C2-O4-C5-C6 36°; C6-C7-C8-O9 86°; C7-C8-O9-H19 -56° | 15.3 |

CC(=O)O[C@@H]1[C@H]2[C@H](Cc3ccccc3)[C@@H]12

| conformer | shape | relative energy (kJ/mol) |
| --- | --- | --- |
| 1 | C1-C2-O4-C5 180°; C2-O4-C5-C6 165°; C6-C7-C8-C9 -35°; C7-C8-C9-C10 89° | 0.0 |
| 2 | C1-C2-O4-C5 179°; C2-O4-C5-C6 165°; C6-C7-C8-C9 87°; C7-C8-C9-C10 88° | 1.7 |
| 3 | C1-C2-O4-C5 -177°; C2-O4-C5-C6 -93°; C6-C7-C8-C9 -156°; C7-C8-C9-C10 -78° | 1.8 |
| 4 | C1-C2-O4-C5 179°; C2-O4-C5-C6 166°; C6-C7-C8-C9 -157°; C7-C8-C9-C10 89° | 2.2 |
| 5 | C1-C2-O4-C5 177°; C2-O4-C5-C6 161°; C6-C7-C8-C9 -163°; C7-C8-C9-C10 -113° | 2.8 |

CC(=O)O[C@@H]1[C@@H]2[C@@H](c3ccc(N)cc3)[C@H]12

| conformer | shape | relative energy (kJ/mol) |
| --- | --- | --- |
| 1 | C1-C2-O4-C5 -179°; C2-O4-C5-C6 164°; C6-C7-C8-C9 -143°; C10-C11-N12-H24 -26° | 0.0 |
| 2 | C1-C2-O4-C5 -177°; C2-O4-C5-C6 164°; C6-C7-C8-C9 -143°; C10-C11-N12-H24 156° | 0.1 |
| 3 | C1-C2-O4-C5 177°; C2-O4-C5-C6 -93°; C6-C7-C8-C9 -59°; C10-C11-N12-H24 156° | 8.4 |